Vibrations, computed (isolated molecules, harmonic)

CO[C@H]1[C@H](COc2ncc(C)nn2)[C@@H]1S(N)(=O)=O, C9H14N4O4S:

Frequencies (harmonic, cm-1): 20, 47, 52, 59, 90, 97, 106, 132, 162, 171, 178, 207, 231, 258, 282, 319, 335, 344, 368, 401, 410, 432, 474, 500, 521, 545, 555, 578, 620, 659, 669, 770, 807, 819, 861, 880, 914, 947, 964, 983, 995, 999, 1040, 1056, 1071, 1080, 1098, 1107, 1116, 1117, 1155, 1181, 1189, 1193, 1217, 1253, 1275, 1281, 1310, 1342, 1348, 1376, 1389, 1410, 1424, 1462, 1480, 1488, 1495, 1501, 1504, 1511, 1516, 1572, 1592, 1626, 3017, 3049, 3082, 3086, 3116, 3122, 3149, 3156, 3157, 3168, 3182, 3199, 3484, 3628
Zero-point energy: 652.8 kJ/mol
Entropy at 298.15 K (vibrations below 60 cm^-1 counted as 60): 572.8 J/(mol K)
Rotational constants (GHz): 0.860, 0.211, 0.187

CO[C@H]1[C@@H](COc2ncc(C)nn2)[C@@H]1S(N)(=O)=O, C9H14N4O4S:

Frequencies (harmonic, cm-1): 26, 36, 52, 64, 69, 99, 109, 114, 125, 156, 190, 214, 222, 253, 278, 322, 337, 345, 380, 407, 412, 447, 456, 503, 524, 554, 569, 585, 638, 667, 678, 770, 814, 819, 858, 866, 898, 925, 966, 989, 997, 1006, 1012, 1058, 1069, 1074, 1085, 1104, 1123, 1128, 1148, 1180, 1187, 1190, 1230, 1246, 1275, 1279, 1314, 1350, 1361, 1381, 1400, 1407, 1423, 1456, 1471, 1488, 1493, 1495, 1501, 1516, 1518, 1574, 1591, 1625, 3018, 3048, 3084, 3090, 3114, 3143, 3154, 3157, 3160, 3162, 3194, 3204, 3508, 3625
Zero-point energy: 652.9 kJ/mol
Entropy at 298.15 K (vibrations below 60 cm^-1 counted as 60): 576.4 J/(mol K)
Rotational constants (GHz): 0.636, 0.275, 0.221

CS(=O)(=O)[C@H]1C=CCC[C@H]1Br, C7H11BrO2S:

Frequencies (harmonic, cm-1): 46, 88, 111, 147, 176, 203, 221, 281, 312, 324, 346, 427, 459, 497, 524, 591, 612, 663, 724, 790, 846, 868, 928, 955, 972, 980, 990, 1015, 1034, 1092, 1107, 1160, 1186, 1195, 1236, 1259, 1280, 1320, 1334, 1353, 1368, 1376, 1388, 1426, 1454, 1464, 1479, 1490, 1698, 2988, 3030, 3042, 3069, 3080, 3107, 3142, 3167, 3167, 3189, 3206
Zero-point energy: 460.5 kJ/mol
Entropy at 298.15 K (vibrations below 60 cm^-1 counted as 60): 442.7 J/(mol K)
Rotational constants (GHz): 1.034, 0.618, 0.478

CS(=O)(=O)[C@H]1C=CCC[C@@H]1Br, C7H11BrO2S:

Frequencies (harmonic, cm-1): 39, 73, 130, 157, 167, 205, 216, 258, 298, 318, 356, 407, 477, 506, 522, 571, 654, 685, 761, 782, 819, 857, 907, 943, 970, 977, 991, 998, 1047, 1084, 1123, 1170, 1180, 1199, 1222, 1270, 1275, 1338, 1349, 1351, 1372, 1388, 1396, 1434, 1460, 1466, 1475, 1490, 1702, 3033, 3055, 3063, 3070, 3082, 3114, 3132, 3163, 3166, 3180, 3184
Zero-point energy: 461.0 kJ/mol
Entropy at 298.15 K (vibrations below 60 cm^-1 counted as 60): 444.7 J/(mol K)
Rotational constants (GHz): 1.184, 0.484, 0.419